Calculated effects of one substituent (isolated molecules, 298.15 K, ±0.02 eV):

**Bond dissociation enthalpy**

{"substituent": "nitro", "molecule": "CS(=O)(=O)N1CCC([N+](=O)[O-])C1", "product": "CS(=O)(=O)N1[CH]C([N+](=O)[O-])CC1 + [H]", "bond_dissociation_enthalpy_ev": 3.856}
{"substituent": "methylsulfonyl", "molecule": "CS(=O)(=O)C1CCN(S(C)(=O)=O)C1", "product": "CS(=O)(=O)C1[CH]N(S(C)(=O)=O)CC1 + [H]", "bond_dissociation_enthalpy_ev": 3.885}
{"substituent": "methoxycarbonyl", "molecule": "COC(=O)C1CCN(S(C)(=O)=O)C1", "product": "COC(=O)C1[CH]N(S(C)(=O)=O)CC1 + [H]", "bond_dissociation_enthalpy_ev": 3.941}
{"substituent": "formyl", "molecule": "CS(=O)(=O)N1CCC(C=O)C1", "product": "CS(=O)(=O)N1[CH]C(C=O)CC1 + [H]", "bond_dissociation_enthalpy_ev": 3.991}
{"substituent": "acetoxy", "molecule": "CC(=O)OC1CCN(S(C)(=O)=O)C1", "product": "CC(=O)OC1[CH]N(S(C)(=O)=O)CC1 + [H]", "bond_dissociation_enthalpy_ev": 4.000}

{"substituent": "methylsulfonyl", "molecule": "CS(=O)(=O)CC(N)CO", "product": "CS(=O)(=O)C[C](N)CO + [H]", "bond_dissociation_enthalpy_ev": 3.778}
{"substituent": "benzyl", "molecule": "NC(CO)CCc1ccccc1", "product": "N[C](CO)CCc1ccccc1 + [H]", "bond_dissociation_enthalpy_ev": 3.961}
{"substituent": "methyl", "molecule": "CCC(N)CO", "product": "CC[C](N)CO + [H]", "bond_dissociation_enthalpy_ev": 3.993}
{"substituent": "methoxy", "molecule": "COCC(N)CO", "product": "COC[C](N)CO + [H]", "bond_dissociation_enthalpy_ev": 4.026}
{"substituent": "ethynyl", "molecule": "C#CCC(N)CO", "product": "C#CC[C](N)CO + [H]", "bond_dissociation_enthalpy_ev": 4.039}

**Proton affinity**

{"substituent": "acetyl", "molecule": "CC(=O)C(O)C(=O)CO", "product": "CC(=O)C(O)C(=[OH+])CO", "proton_affinity_ev": 8.302}
{"substituent": "mercapto", "molecule": "O=C(CO)C(O)S", "product": "OCC(=[OH+])C(O)S", "proton_affinity_ev": 8.447}
{"substituent": "4-pyridyl", "molecule": "O=C(CO)C(O)c1ccncc1", "product": "OCC(=[OH+])C(O)c1ccncc1", "proton_affinity_ev": 8.454}
{"substituent": "dimethylamino", "molecule": "CN(C)C(O)C(=O)CO", "product": "CN(C)C(O)C(=[OH+])CO", "proton_affinity_ev": 8.475}
{"substituent": "4-methoxyphenyl", "molecule": "COc1ccc(C(O)C(=O)CO)cc1", "product": "COc1ccc(C(O)C(=[OH+])CO)cc1", "proton_affinity_ev": 8.801}